Reaction energies, calculated (gas phase, 298.15 K, ±3 kJ/mol)

reaction: type | ΔH (kJ/mol)
C=Cc1cc(C)c[nH]1 + Br -> Cc1c[nH]c(CCBr)c1: addition of hydrogen bromide to the C=C bond | -58
C=Cc1cc(C)c[nH]1 + Br -> Cc1c[nH]c(C(C)Br)c1: addition of hydrogen bromide to the C=C bond | -67
C=Cc1cc(CNC2CCC(C(N)=O)NC2)co1 + O -> NC(=O)C1CCC(NCc2coc(CCO)c2)CN1: addition of water to the C=C bond | -25
C=Cc1cc(CNC2CCC(C(N)=O)NC2)co1 + ClCl -> C=Cc1cc(CNC2CCC(C(N)=O)NC2)c(Cl)o1 + Cl: chlorination of the aromatic ring | -115
C=Cc1cc(Cl)ncn1 + C=CC=C -> Clc1cc(C2CC=CCC2)ncn1: Diels-Alder reaction with 1,3-butadiene | -161
C=Cc1cc(Cl)ncn1 + Cl -> CC(Cl)c1cc(Cl)ncn1: addition of hydrogen chloride to the C=C bond | -57
C=Cc1cc(N(C)C2(N)CC2)ccn1 + Br -> CC(Br)c1cc(N(C)C2(N)CC2)ccn1: addition of hydrogen bromide to the C=C bond | -69
C=Cc1cc(N(C)C2(N)CC2)ccn1 + [H][H] -> C=Cc1cc(N(C)C(N)CC)ccn1: opening of the three-membered ring with hydrogen | -137
C=Cc1cc(NN)cc(CCCO)n1 + O -> NNc1cc(CCO)nc(CCCO)c1: addition of water to the C=C bond | -32
C=Cc1cc(NN)cc(CCCO)n1 + ClCl -> C=Cc1cc(NN)c(Cl)c(CCCO)n1 + Cl: chlorination of the aromatic ring | -123